## Computed geometry of CCCC(=O)O/N=C/CC(=O)O, C7H11NO4 (gas phase, Å, at the energy minimum)

Rotational constants (GHz): 2.815, 0.284, 0.278

23
CCCC(=O)O/N=C/CC(=O)O C7H11NO4
H 4.7109 1.5249 0.0133
C 0.7744 0.8004 0.8141
H 3.1087 1.2726 -0.6692
C -3.6465 -1.5191 -1.9498
H 2.9455 2.1544 1.6657
C 3.1793 1.1054 1.4867
O -4.7637 -1.2193 -2.6365
O -0.1574 -0.1981 0.6707
H -4.8678 -1.9077 -3.3056
C 1.9117 0.2820 1.6565
H -3.4207 0.4928 -1.2716
C -2.0938 -0.7582 -0.1719
O 0.6693 1.8980 0.3586
H 1.5629 0.3081 2.6912
C 3.7976 0.9401 0.1059
N -1.3079 0.2314 -0.0281
H 2.0799 -0.7671 1.4113
H -1.8429 -1.7516 0.1858
H 3.8927 0.7981 2.2521
H -4.2210 -0.5900 -0.1487
O -2.9644 -2.4795 -2.1874
H 4.0474 -0.1043 -0.0850
C -3.3938 -0.5134 -0.8583